**Conformers, computed (isolated molecules, atoms numbered as in the SMILES, hydrogens last, ±0.4 kJ/mol)**

O=C[C@@H]1C[C@H]2CCC[C@@]2(Cl)NCO1:

| conformer | shape | ΔE (kJ/mol) |
| --- | --- | --- |
| 1 | O1-C2-C3-C4 -29° | 0.00 |
| 2 | O1-C2-C3-C4 -29° | 0.17 |
| 3 | O1-C2-C3-C4 -29° | 9.60 |
| 4 | O1-C2-C3-C4 116° | 12.67 |

O=C[C@@H]1C[C@H]2CCC[C@]2(Cl)NCO1:

| conformer | shape | ΔE (kJ/mol) |
| --- | --- | --- |
| 1 | O1-C2-C3-C4 -31° | 0.00 |
| 2 | O1-C2-C3-C4 -20° | 8.29 |
| 3 | O1-C2-C3-C4 -19° | 8.56 |
| 4 | O1-C2-C3-C4 127° | 18.73 |

CC(=O)c1ccc(C)cc1/N=C/c1ccccc1:

| conformer | shape | ΔE (kJ/mol) |
| --- | --- | --- |
| 1 | C1-C2-C4-C5 162°; C9-C10-N11-C12 -54°; N11-C12-C13-C14 175° | 0.00 |
| 2 | C1-C2-C4-C5 -175°; C9-C10-N11-C12 -53°; N11-C12-C13-C14 -2° | 0.09 |
| 3 | C1-C2-C4-C5 179°; C9-C10-N11-C12 53°; N11-C12-C13-C14 -178° | 0.16 |
| 4 | C1-C2-C4-C5 140°; C9-C10-N11-C12 125°; N11-C12-C13-C14 -178° | 2.96 |